## Computed heats of reaction (isolated molecules, 298.15 K, ±0.02 eV)

reaction: ΔH (eV)
- C=C(C)C(C)(C)CC + C (methane) = C=C(C)C(C)C + CCC (propane): 0.157
- C=C(C)C(C)(C)CC + C (methane) = C=C(C)C(C)CC + CC (ethane): 0.139
- C=C(C)C(C)(C)CC + Br (hydrogen bromide) = CCC(C)(C)C(C)CBr: -0.563
- C=C(C)C(C)(C)CC + Cl (hydrogen chloride) = CCC(C)(C)C(C)CCl: -0.498
- Oc1nc(Br)co1 + Cl (hydrogen chloride) = Oc1nc(Cl)co1 + Br (hydrogen bromide): 0.039
- Oc1nc(Br)co1 + O[N+](=O)[O-] (nitric acid) = O=[N+]([O-])c1oc(O)nc1Br + O (water): -0.895
- Oc1nc(Br)co1 + ClCl (chlorine) = Oc1nc(Br)c(Cl)o1 + Cl (hydrogen chloride): -1.057
- CCc1cnc(Cc2ccccc2)cn1 + C (methane) = CC (ethane) + Cc1cnc(Cc2ccccc2)cn1: 0.115
- CCc1cnc(Cc2ccccc2)cn1 + ClCl (chlorine) = CC(Cl)c1cnc(Cc2ccccc2)cn1 + Cl (hydrogen chloride): -1.263
- CCc1cnc(Cc2ccccc2)cn1 + ClCl (chlorine) = ClCCc1cnc(Cc2ccccc2)cn1 + Cl (hydrogen chloride): -1.249
- CCc1cnc(Cc2ccccc2)cn1 + O[N+](=O)[O-] (nitric acid) = CCc1cnc(Cc2ccc([N+](=O)[O-])cc2)cn1 + O (water): -1.342
- C#CCCNC(=O)C(N)[N+](=O)[O-] + ClCl (chlorine) = C#CC(Cl)CNC(=O)C(N)[N+](=O)[O-] + Cl (hydrogen chloride): -1.082
- C#CCCNC(=O)C(N)[N+](=O)[O-] + O (water) = C#CCCN + NC(C(=O)O)[N+](=O)[O-]: 0.455
- C#CCCNC(=O)C(N)[N+](=O)[O-] + 3 [H][H] (hydrogen) = C#CCCNC(=O)C(N)N + 2 O (water): -4.621
- C#CCCNC(=O)C(N)[N+](=O)[O-] + C (methane) = C#CC (propyne) + CCNC(=O)C(N)[N+](=O)[O-]: 0.103
- OC1CNC(O)C1 = O=C1CNC(O)C1 + [H][H] (hydrogen): 0.651
- OC1CNC(O)C1 = O=C1CC(O)CN1 + [H][H] (hydrogen): 0.021
- OC1CNC(O)C1 = OC1CC=CN1 + O (water): 0.280
- OC1CNC(O)C1 + ClCl (chlorine) = OC1CC(O)(Cl)CN1 + Cl (hydrogen chloride): -1.437
- CC1(CCO)OCCO1 = CC1(CC=O)OCCO1 + [H][H] (hydrogen): 0.845
- CC1(CCO)OCCO1 = C=CC1(C)OCCO1 + O (water): 0.484
- CC1(CCO)OCCO1 + ClCl (chlorine) = CC1(CCO)OCC(Cl)O1 + Cl (hydrogen chloride): -1.420
- CC1(CCO)OCCO1 + ClCl (chlorine) = CC1(C(Cl)CO)OCCO1 + Cl (hydrogen chloride): -1.227